**Conformers (calculated, gas phase, atoms numbered as in the SMILES, hydrogens last, ±0.1 kcal/mol)**

O=N[C@H](CC1CCC1)C1CC1

| conformer | shape | relative energy (kcal/mol) |
| --- | --- | --- |
| 1 | O1-N2-C3-C4 -125°; N2-C3-C4-C5 68°; C3-C4-C5-C6 170°; N2-C3-C9-C10 -150° | 0.00 |
| 2 | O1-N2-C3-C4 -121°; N2-C3-C4-C5 176°; C3-C4-C5-C6 -66°; N2-C3-C9-C10 -146° | 0.21 |
| 3 | O1-N2-C3-C4 -127°; N2-C3-C4-C5 68°; C3-C4-C5-C6 -73°; N2-C3-C9-C10 -81° | 0.34 |
| 4 | O1-N2-C3-C4 -124°; N2-C3-C4-C5 177°; C3-C4-C5-C6 78°; N2-C3-C9-C10 -74° | 0.84 |
| 5 | O1-N2-C3-C4 -123°; N2-C3-C4-C5 179°; C3-C4-C5-C6 -72°; N2-C3-C9-C10 -76° | 1.16 |

c1csc(-c2nccc(C3CCC3)n2)c1

| conformer | shape | relative energy (kcal/mol) |
| --- | --- | --- |
| 1 | S3-C4-C5-N6 180°; C8-C9-C10-C11 -128° | 0.00 |
| 2 | S3-C4-C5-N6 0°; C8-C9-C10-C11 128° | 0.23 |
| 3 | S3-C4-C5-N6 -180°; C8-C9-C10-C11 -157° | 1.11 |
| 4 | S3-C4-C5-N6 -179°; C8-C9-C10-C11 145° | 1.14 |
| 5 | S3-C4-C5-N6 -1°; C8-C9-C10-C11 -38° | 1.25 |

O=C(Oc1cccc2cnccc12)c1ccsc1

| conformer | shape | relative energy (kcal/mol) |
| --- | --- | --- |
| 1 | O1-C2-O3-C4 2°; C2-O3-C4-C5 -88°; O1-C2-C14-C15 2° | 0.00 |
| 2 | O1-C2-O3-C4 1°; C2-O3-C4-C5 -87°; O1-C2-C14-C15 -178° | 0.22 |
| 3 | O1-C2-O3-C4 -142°; C2-O3-C4-C5 43°; O1-C2-C14-C15 -154° | 5.65 |
| 4 | O1-C2-O3-C4 139°; C2-O3-C4-C5 -45°; O1-C2-C14-C15 -19° | 5.66 |
| 5 | O1-C2-O3-C4 160°; C2-O3-C4-C5 122°; O1-C2-C14-C15 -20° | 6.11 |